Calculated bond dissociation enthalpies (gas phase, 298.15 K, some bonds left out, machine-learned potential, ±1.9 kJ/mol):

**C=C(C)C1C=COC1**

| bond | radicals formed | bond dissociation enthalpy (kJ/mol) |
| --- | --- | --- |
| C-H | C=C(C)C1[C]=COC1 + [H] | 496 |
| C-H | C=C(C)C1C=[C]OC1 + [H] | 485 |
| C-H | [CH]=C(C)C1C=COC1 + [H] | 469 |
| C-C | C=[C]C1C=COC1 + [CH3] | 418 |
| C-H | C=C(C)C1[CH]OC=C1 + [H] | 393 |
| C-H | [CH2]C(=C)C1C=COC1 + [H] | 371 |
| C-C | C=[C]C + [CH]1C=COC1 | 339 |
| C-H | C=C(C)[C]1C=COC1 + [H] | 313 |

**NC(C(=O)O)C1CC1**

| bond | radicals formed | bond dissociation enthalpy (kJ/mol) |
| --- | --- | --- |
| C-H | NC(C(=O)O)C1[CH]C1 + [H] | 457 |
| C-O | NC([C]=O)C1CC1 + [OH] | 456 |
| C-H | NC([C]1CC1)C(=O)O + [H] | 446 |
| N-H | [NH]C(C(=O)O)C1CC1 + [H] | 426 |
| C-C | N[CH]C1CC1 + O=[C]O | 354 |
| C-C | N[CH]C(=O)O + [CH]1CC1 | 331 |
| C-H | N[C](C(=O)O)C1CC1 + [H] | 326 |
| C-N | [NH2] + O=C(O)[CH]C1CC1 | 320 |

**FC(F)C1CCOC1**

| bond | radicals formed | bond dissociation enthalpy (kJ/mol) |
| --- | --- | --- |
| C-F | [F] + F[CH]C1CCOC1 | 509 |
| C-H | F[C](F)C1CCOC1 + [H] | 426 |
| C-H | FC(F)[C]1CCOC1 + [H] | 416 |
| C-H | FC(F)C1[CH]COC1 + [H] | 413 |
| C-H | FC(F)C1[CH]OCC1 + [H] | 394 |
| C-H | FC(F)C1C[CH]OC1 + [H] | 394 |
| C-C | F[CH]F + [CH]1CCOC1 | 394 |

**C=CC(C1CO1)S(C)=O**

| bond | radicals formed | bond dissociation enthalpy (kJ/mol) |
| --- | --- | --- |
| C-H | [CH]=CC(C1CO1)S(C)=O + [H] | 469 |
| C-H | C=[C]C(C1CO1)S(C)=O + [H] | 457 |
| C-H | C=CC(C1[CH]O1)S(C)=O + [H] | 440 |
| C-H | C=CC([C]1CO1)S(C)=O + [H] | 430 |
| C-H | [CH2]S(=O)C(C=C)C1CO1 + [H] | 426 |
| C-C | [CH]=C + CS(=O)[CH]C1CO1 | 413 |
| C-H | C=C[C](C1CO1)S(C)=O + [H] | 351 |
| C-C | C=C[CH]S(C)=O + [CH]1CO1 | 343 |
| C-S | C=CC([S]=O)C1CO1 + [CH3] | 233 |
| C-S | C=C[CH]C1CO1 + C[S]=O | 163 |

**Oc1cncnc1O**

| bond | radicals formed | bond dissociation enthalpy (kJ/mol) |
| --- | --- | --- |
| C-O | Oc1[c]ncnc1 + [OH] | 482 |
| C-O | [OH] + Oc1[c]cncn1 | 473 |
| C-H | Oc1cn[c]nc1O + [H] | 462 |
| C-H | Oc1[c]ncnc1O + [H] | 456 |
| O-H | [O]c1ncncc1O + [H] | 384 |
| O-H | [O]c1cncnc1O + [H] | 363 |

**O=C(O)C(=O)CCCl**

| bond | radicals formed | bond dissociation enthalpy (kJ/mol) |
| --- | --- | --- |
| C-O | O=[C]C(=O)CCCl + [OH] | 451 |
| C-H | O=C(O)C(=O)C[CH]Cl + [H] | 408 |
| C-H | O=C(O)C(=O)[CH]CCl + [H] | 382 |
| C-C | O=[C]C(=O)O + [CH2]CCl | 361 |
| C-Cl | [CH2]CC(=O)C(=O)O + [Cl] | 348 |
| C-C | O=[C]O + O=[C]CCCl | 337 |
| C-C | [CH2]C(=O)C(=O)O + [CH2]Cl | 335 |

**COCOB(O)O**

| bond | radicals formed | bond dissociation enthalpy (kJ/mol) |
| --- | --- | --- |
| B-O | COCO[B]O + [OH] | 619 |
| B-O | COC[O] + O[B]O | 560 |
| O-H | COCOB([O])O + [H] | 501 |
| C-O | [CH2]OC + [O]B(O)O | 412 |
| C-H | [CH2]OCOB(O)O + [H] | 407 |
| C-H | CO[CH]OB(O)O + [H] | 405 |
| C-O | C[O] + [CH2]OB(O)O | 372 |
| C-O | [CH3] + [O]COB(O)O | 344 |

**CSCC#CCSC**

| bond | radicals formed | bond dissociation enthalpy (kJ/mol) |
| --- | --- | --- |
| C-C | [CH2]SC + [C]#CCSC | 489 |
| C-H | [CH2]SCC#CCSC + [H] | 395 |
| C-H | CS[CH]C#CCSC + [H] | 344 |
| C-S | [CH3] + CSCC#CC[S] | 316 |
| C-S | C[S] + [CH2]C#CCSC | 257 |